## Effects of one substituent, computed (gas phase, 298.15 K, machine-learned potential, ±0.5 kcal/mol)

### Bond dissociation enthalpy

substituent: molecule; product; bond dissociation enthalpy (kcal/mol)
- phenoxy: O=C(CF)C(O)Oc1ccccc1; [O]C(Oc1ccccc1)C(=O)CF + [H]; 107.0
- 2-thienyl: O=C(CF)C(O)c1cccs1; [O]C(C(=O)CF)c1cccs1 + [H]; 108.7
- methoxymethyl: COCC(O)C(=O)CF; COCC([O])C(=O)CF + [H]; 109.0
- H: O=C(CO)CF; [O]CC(=O)CF + [H]; 109.4
- formyl: O=CC(O)C(=O)CF; [O]C(C=O)C(=O)CF + [H]; 109.8
- carbamoyl: NC(=O)C(O)C(=O)CF; NC(=O)C([O])C(=O)CF + [H]; 110.9

substituent: molecule; product; bond dissociation enthalpy (kcal/mol)
- vinyl: C=CC(N)C(=O)NCCN; C=C[CH]N + NCCN[C]=O; 66.5
- carbamoyl: NCCNC(=O)C(N)C(N)=O; NCCN[C]=O + N[CH]C(N)=O; 75.6
- methylsulfonyl: CS(=O)(=O)C(N)C(=O)NCCN; CS(=O)(=O)[CH]N + NCCN[C]=O; 79.3
- cyclopropyl: NCCNC(=O)C(N)C1CC1; NCCN[C]=O + N[CH]C1CC1; 80.8
- ethyl: CCC(N)C(=O)NCCN; CC[CH]N + NCCN[C]=O; 82.1
- hydroxymethyl: NCCNC(=O)C(N)CO; NCCN[C]=O + N[CH]CO; 84.8
- bromo: NCCNC(=O)C(N)Br; NCCN[C]=O + N[CH]Br; 85.2
- acetamido: CC(=O)NC(N)C(=O)NCCN; CC(=O)N[CH]N + NCCN[C]=O; 86.0

### Proton affinity

substituent: molecule; product; proton affinity (kcal/mol)
- nitro: NC(C(=O)NCC(F)(F)F)[N+](=O)[O-]; [NH3+]C(C(=O)NCC(F)(F)F)[N+](=O)[O-]; 201.7
- chloro: NC(Cl)C(=O)NCC(F)(F)F; [NH3+]C(Cl)C(=O)NCC(F)(F)F; 206.2
- mercapto: NC(S)C(=O)NCC(F)(F)F; [NH3+]C(S)C(=O)NCC(F)(F)F; 213.5
- ethynyl: C#CC(N)C(=O)NCC(F)(F)F; C#CC([NH3+])C(=O)NCC(F)(F)F; 215.9
- amino: NC(N)C(=O)NCC(F)(F)F; NC([NH3+])C(=O)NCC(F)(F)F; 217.4
- hydroxymethyl: NC(CO)C(=O)NCC(F)(F)F; [NH3+]C(CO)C(=O)NCC(F)(F)F; 217.6
- ethyl: CCC(N)C(=O)NCC(F)(F)F; CCC([NH3+])C(=O)NCC(F)(F)F; 219.3
- tert-butyl: CC(C)(C)C(N)C(=O)NCC(F)(F)F; CC(C)(C)C([NH3+])C(=O)NCC(F)(F)F; 221.9